Computed bond lengths and angles (gas phase, atoms numbered as in the SMILES, hydrogens last)

**CC[C@H]1CSCS1**

| bond | length (Å) |
| --- | --- |
| C1-C2 | 1.520 |
| C2-C3 | 1.525 |
| C3-C4 | 1.523 |
| C4-S5 | 1.817 |
| S5-C6 | 1.822 |
| C6-S7 | 1.802 |
| S7-C3 | 1.815 |

| angle | value (degrees) |
| --- | --- |
| C1-C2-C3 | 113.3 |
| C2-C3-C4 | 113.3 |
| C2-C3-S7 | 113.6 |
| C4-C3-S7 | 105.3 |
| C3-C4-S5 | 109.1 |
| C4-S5-C6 | 97.0 |
| S5-C6-S7 | 109.5 |
| C6-S7-C3 | 94.3 |

**CC(C)=CN**

| bond | length (Å) |
| --- | --- |
| C1-C2 | 1.499 |
| C2-C3 | 1.499 |
| C2=C4 | 1.338 |
| C4-N5 | 1.404 |

| angle | value (degrees) |
| --- | --- |
| C1-C2-C3 | 115.8 |
| C1-C2-C4 | 120.6 |
| C3-C2-C4 | 123.6 |
| C2-C4-N5 | 127.0 |

**C#Cc1ccc(F)s1**

| bond | length (Å) |
| --- | --- |
| C1#C2 | 1.208 |
| C2-C3 | 1.415 |
| C3:C4 | 1.370 |
| C4:C5 | 1.421 |
| C5:C6 | 1.357 |
| C6-F7 | 1.327 |
| C6:S8 | 1.717 |
| S8:C3 | 1.734 |

| angle | value (degrees) |
| --- | --- |
| C1-C2-C3 | 179.2 |
| C2-C3-C4 | 128.3 |
| C2-C3-S8 | 120.2 |
| C4-C3-S8 | 111.5 |
| C3-C4-C5 | 113.4 |
| C4-C5-C6 | 110.6 |
| C5-C6-F7 | 126.5 |
| C5-C6-S8 | 114.3 |
| F7-C6-S8 | 119.2 |
| C6-S8-C3 | 90.1 |